**Enthalpies of homolysis, calculated (gas phase, 298.15 K, machine-learned potential, ±2 kJ/mol)**

**C#Cc1ccc(C#N)o1**

{"bond": "C-C", "radicals_formed": "[C]#C + N#Cc1cc[c]o1", "enthalpy_of_homolysis_kj_per_mol": 612.7}
{"bond": "C-C", "radicals_formed": "C#Cc1cc[c]o1 + [C]#N", "enthalpy_of_homolysis_kj_per_mol": 576.5}
{"bond": "C-H", "radicals_formed": "[C]#Cc1ccc(C#N)o1 + [H] (hydrogen atom)", "enthalpy_of_homolysis_kj_per_mol": 538.5}
{"bond": "C-H", "radicals_formed": "C#Cc1[c]cc(C#N)o1 + [H] (hydrogen atom)", "enthalpy_of_homolysis_kj_per_mol": 507.3}
{"bond": "C-H", "radicals_formed": "C#Cc1c[c]c(C#N)o1 + [H] (hydrogen atom)", "enthalpy_of_homolysis_kj_per_mol": 507.1}

**C#Cc1ccc(C=C)o1**

{"bond": "C-C", "radicals_formed": "[C]#C + C=Cc1cc[c]o1", "enthalpy_of_homolysis_kj_per_mol": 614.2}
{"bond": "C-C", "radicals_formed": "C#Cc1cc[c]o1 + [CH]=C (vinyl radical)", "enthalpy_of_homolysis_kj_per_mol": 529.0}
{"bond": "C-H", "radicals_formed": "[C]#Cc1ccc(C=C)o1 + [H] (hydrogen atom)", "enthalpy_of_homolysis_kj_per_mol": 512.5}
{"bond": "C-H", "radicals_formed": "C#Cc1[c]cc(C=C)o1 + [H] (hydrogen atom)", "enthalpy_of_homolysis_kj_per_mol": 504.0}
{"bond": "C-H", "radicals_formed": "C#Cc1c[c]c(C=C)o1 + [H] (hydrogen atom)", "enthalpy_of_homolysis_kj_per_mol": 502.6}
{"bond": "C-H", "radicals_formed": "[CH]=Cc1ccc(C#C)o1 + [H] (hydrogen atom)", "enthalpy_of_homolysis_kj_per_mol": 472.6}
{"bond": "C-H", "radicals_formed": "C#Cc1ccc([C]=C)o1 + [H] (hydrogen atom)", "enthalpy_of_homolysis_kj_per_mol": 432.9}

**C#Cc1ccc(F)o1**

{"bond": "C-C", "radicals_formed": "[C]#C + Fc1cc[c]o1", "enthalpy_of_homolysis_kj_per_mol": 617.7}
{"bond": "C-F", "radicals_formed": "C#Cc1cc[c]o1 + [F] (fluorine atom)", "enthalpy_of_homolysis_kj_per_mol": 545.7}
{"bond": "C-H", "radicals_formed": "[C]#Cc1ccc(F)o1 + [H] (hydrogen atom)", "enthalpy_of_homolysis_kj_per_mol": 519.7}
{"bond": "C-H", "radicals_formed": "C#Cc1c[c]c(F)o1 + [H] (hydrogen atom)", "enthalpy_of_homolysis_kj_per_mol": 511.1}
{"bond": "C-H", "radicals_formed": "C#Cc1[c]cc(F)o1 + [H] (hydrogen atom)", "enthalpy_of_homolysis_kj_per_mol": 504.4}

**C#Cc1ccc(N)o1**

{"bond": "C-C", "radicals_formed": "[C]#C + Nc1cc[c]o1", "enthalpy_of_homolysis_kj_per_mol": 620.1}
{"bond": "C-H", "radicals_formed": "C#Cc1c[c]c(N)o1 + [H] (hydrogen atom)", "enthalpy_of_homolysis_kj_per_mol": 505.6}
{"bond": "C-H", "radicals_formed": "C#Cc1[c]cc(N)o1 + [H] (hydrogen atom)", "enthalpy_of_homolysis_kj_per_mol": 502.2}
{"bond": "C-H", "radicals_formed": "[C]#Cc1ccc(N)o1 + [H] (hydrogen atom)", "enthalpy_of_homolysis_kj_per_mol": 491.7}
{"bond": "C-N", "radicals_formed": "C#Cc1cc[c]o1 + [NH2] (amino radical)", "enthalpy_of_homolysis_kj_per_mol": 468.1}
{"bond": "N-H", "radicals_formed": "C#Cc1ccc([NH])o1 + [H] (hydrogen atom)", "enthalpy_of_homolysis_kj_per_mol": 325.6}

**C#Cc1ccc(SC)o1**

{"bond": "C-C", "radicals_formed": "[C]#C + CSc1cc[c]o1", "enthalpy_of_homolysis_kj_per_mol": 610.6}
{"bond": "C-H", "radicals_formed": "[C]#Cc1ccc(SC)o1 + [H] (hydrogen atom)", "enthalpy_of_homolysis_kj_per_mol": 507.7}
{"bond": "C-H", "radicals_formed": "C#Cc1c[c]c(SC)o1 + [H] (hydrogen atom)", "enthalpy_of_homolysis_kj_per_mol": 503.8}
{"bond": "C-H", "radicals_formed": "C#Cc1[c]cc(SC)o1 + [H] (hydrogen atom)", "enthalpy_of_homolysis_kj_per_mol": 502.8}
{"bond": "C-H", "radicals_formed": "C#Cc1ccc(S[CH2])o1 + [H] (hydrogen atom)", "enthalpy_of_homolysis_kj_per_mol": 400.9}
{"bond": "C-S", "radicals_formed": "C#Cc1cc[c]o1 + C[S]", "enthalpy_of_homolysis_kj_per_mol": 392.2}
{"bond": "C-S", "radicals_formed": "C#Cc1ccc([S])o1 + [CH3] (methyl radical)", "enthalpy_of_homolysis_kj_per_mol": 249.2}

**C=Cc1ccc(C=C)o1**

{"bond": "C-C", "radicals_formed": "[CH]=C (vinyl radical) + C=Cc1cc[c]o1", "enthalpy_of_homolysis_kj_per_mol": 529.5}
{"bond": "C-H", "radicals_formed": "C=Cc1[c]cc(C=C)o1 + [H] (hydrogen atom)", "enthalpy_of_homolysis_kj_per_mol": 501.9}
{"bond": "C-H", "radicals_formed": "[CH]=Cc1ccc(C=C)o1 + [H] (hydrogen atom)", "enthalpy_of_homolysis_kj_per_mol": 472.4}
{"bond": "C-H", "radicals_formed": "C=[C]c1ccc(C=C)o1 + [H] (hydrogen atom)", "enthalpy_of_homolysis_kj_per_mol": 428.0}

**C=Cc1ccc(CC)o1**

{"bond": "C-C", "radicals_formed": "[CH]=C (vinyl radical) + CCc1cc[c]o1", "enthalpy_of_homolysis_kj_per_mol": 528.0}
{"bond": "C-H", "radicals_formed": "C=Cc1c[c]c(CC)o1 + [H] (hydrogen atom)", "enthalpy_of_homolysis_kj_per_mol": 501.2}
{"bond": "C-H", "radicals_formed": "C=Cc1[c]cc(CC)o1 + [H] (hydrogen atom)", "enthalpy_of_homolysis_kj_per_mol": 501.0}
{"bond": "C-H", "radicals_formed": "[CH]=Cc1ccc(CC)o1 + [H] (hydrogen atom)", "enthalpy_of_homolysis_kj_per_mol": 472.1}
{"bond": "C-C", "radicals_formed": "C=Cc1cc[c]o1 + [CH2]C (ethyl radical)", "enthalpy_of_homolysis_kj_per_mol": 467.9}
{"bond": "C-H", "radicals_formed": "C=[C]c1ccc(CC)o1 + [H] (hydrogen atom)", "enthalpy_of_homolysis_kj_per_mol": 436.7}
{"bond": "C-H", "radicals_formed": "[CH2]Cc1ccc(C=C)o1 + [H] (hydrogen atom)", "enthalpy_of_homolysis_kj_per_mol": 427.7}
{"bond": "C-H", "radicals_formed": "C=Cc1ccc([CH]C)o1 + [H] (hydrogen atom)", "enthalpy_of_homolysis_kj_per_mol": 343.2}
{"bond": "C-C", "radicals_formed": "[CH2]c1ccc(C=C)o1 + [CH3] (methyl radical)", "enthalpy_of_homolysis_kj_per_mol": 302.3}

**C=Cc1ccc(Cl)o1**

{"bond": "C-C", "radicals_formed": "[CH]=C (vinyl radical) + Clc1cc[c]o1", "enthalpy_of_homolysis_kj_per_mol": 531.5}
{"bond": "C-H", "radicals_formed": "C=Cc1c[c]c(Cl)o1 + [H] (hydrogen atom)", "enthalpy_of_homolysis_kj_per_mol": 507.1}
{"bond": "C-H", "radicals_formed": "C=Cc1[c]cc(Cl)o1 + [H] (hydrogen atom)", "enthalpy_of_homolysis_kj_per_mol": 502.1}
{"bond": "C-H", "radicals_formed": "[CH]=Cc1ccc(Cl)o1 + [H] (hydrogen atom)", "enthalpy_of_homolysis_kj_per_mol": 472.8}
{"bond": "C-H", "radicals_formed": "C=[C]c1ccc(Cl)o1 + [H] (hydrogen atom)", "enthalpy_of_homolysis_kj_per_mol": 437.2}
{"bond": "C-Cl", "radicals_formed": "C=Cc1cc[c]o1 + [Cl] (chlorine atom)", "enthalpy_of_homolysis_kj_per_mol": 423.4}